# Geometry (computed, isolated molecules, Å, at the energy minimum)

## O/N=C(\CF)c1ccc(C(F)(F)F)cc1, C9H7F4NO

22
O/N=C(\CF)c1ccc(C(F)(F)F)cc1 C9H7F4NO
H -0.6500 3.3584 1.9810
N -2.1178 1.9200 0.3456
H 0.7144 -0.1975 1.9675
O -2.6804 2.9944 1.0446
C 1.5660 -2.9215 -1.6887
C 1.1183 -1.5021 0.3251
H -0.7060 1.8672 2.9358
F 2.6923 -2.5448 -2.3121
C -0.3656 2.3109 1.9990
F 1.0139 2.2323 1.9583
C -0.2947 0.4516 0.1811
H -1.1440 0.8431 -1.7463
H -0.0902 -1.1233 -2.8192
H 1.7473 -2.1608 0.9047
F 1.9045 -3.8771 -0.8182
C -0.5104 0.1831 -1.1732
C 0.5297 -0.3951 0.9224
C 0.8918 -1.7612 -1.0200
F 0.7829 -3.4843 -2.6161
C -0.9724 1.5967 0.8219
C 0.0795 -0.9176 -1.7723
H -3.5090 3.1275 0.5793

Rotational constants (GHz): 1.473, 0.263, 0.238

## OCC[C@H]1CCC[C@H]1N(CC/C=N/O)[C@@H]1CCOC1, C14H26N2O3

45
OCC[C@H]1CCC[C@H]1N(CC/C=N/O)[C@@H]1CCOC1 C14H26N2O3
H -2.6841 1.6872 3.0236
C -1.5898 -0.6557 -1.6254
H -1.2982 -2.5774 0.5480
H -1.1216 2.4441 2.7497
C 2.5579 -2.5154 -0.4658
H 2.2667 1.3750 0.9271
C 1.1412 3.1918 0.4807
C 1.1212 -1.0488 1.0419
H 1.5283 3.9108 1.2004
C -0.9530 1.9669 -0.0208
N 0.0019 -0.3852 0.3540
H 3.2635 -1.1372 0.9563
H 2.5602 -0.4040 -0.4752
C -2.0940 1.6840 0.9698
H -1.3987 1.9198 -1.0134
H -2.3956 -0.3465 -0.9625
O 2.8205 -3.8644 -2.1853
C -0.3930 -1.1639 -0.8254
C -0.8553 -2.5805 -0.4512
H -0.5294 4.0294 -0.6582
O -1.1331 0.3845 2.8124
H 0.7474 1.0667 -0.9793
H -1.3419 0.1593 -2.3019
C 0.2876 1.0244 0.0214
H 0.4525 -1.2345 -1.5230
H -2.6144 0.7616 0.7063
C -0.3564 3.3820 0.1998
H 1.3174 -0.4886 1.9516
H 0.8916 1.6658 1.9966
H 2.9426 -3.7499 -3.1301
H 2.5016 -3.4467 0.0957
H 0.7717 -2.0310 1.3653
H 1.7184 3.3053 -0.4387
H -0.8411 3.8554 1.0539
C -1.7584 1.6037 2.4510
H -3.0174 -1.9203 -2.7088
C -1.9879 -1.9218 -2.3584
N 2.7302 -2.5412 -1.7266
H -2.8184 2.4925 0.8354
C 1.2466 1.7528 0.9685
O -1.8508 -2.9602 -1.3966
H -0.9043 -0.0664 1.9818
H -0.0426 -3.3080 -0.4809
H -1.3248 -2.1050 -3.2107
C 2.4354 -1.2104 0.2469

Rotational constants (GHz): 0.517, 0.261, 0.217